Reaction enthalpies from bond strengths (calculated, isolated molecules, 298.15 K, bond dissociation enthalpies in kJ/mol, ±3 kJ/mol)

CN(C)C1CC(Cc2ccccc2)CCC1=O + hydrogen chloride, Cl -> CN(C)C1CC(Cc2ccccc2)C(Cl)CC1=O + hydrogen, [H][H]: ΔH 48 kJ/mol
  broken: C-H in CN(C)C1CC(Cc2ccccc2)CCC1=O 414, Cl-H in hydrogen chloride, Cl 431
  formed: C-Cl in CN(C)C1CC(Cc2ccccc2)C(Cl)CC1=O 362, H-H in hydrogen, [H][H] 435